Calculated isomers (gas phase, 298.15 K, ±0.016 eV)

C7H11NS2:

{"isomer": "CC(C)(C)c1nc(S)cs1", "enthalpy_above_the_lowest_of_these_ev": 0.000}
{"isomer": "CSc1csc(C(C)C)n1", "enthalpy_above_the_lowest_of_these_ev": 0.125}

C12H20F3NO:

{"isomer": "N[C@]12CCC[C@H](C(F)(F)F)CC[C@@H]1COCC2", "enthalpy_above_the_lowest_of_these_ev": 0.000}
{"isomer": "N[C@]12CCC[C@H](C(F)(F)F)CC[C@H]1COCC2", "enthalpy_above_the_lowest_of_these_ev": 0.076}
{"isomer": "N[C@]12CCC[C@@H](C(F)(F)F)CC[C@@H]1COCC2", "enthalpy_above_the_lowest_of_these_ev": 0.113}
{"isomer": "N[C@]12CCC[C@@H](C(F)(F)F)CC[C@H]1COCC2", "enthalpy_above_the_lowest_of_these_ev": 0.210}